Bond lengths and angles (computed, gas phase, atoms numbered as in the SMILES, hydrogens last)

C[C@H](c1nnn[nH]1)[C@H]1CN([Si](C)(C)C)C[C@]1(N)N[C@@H]1CCNC1:

bond: length (Å)
C1-C2: 1.527
C2-C3: 1.495
C3:N4: 1.318
N4:N5: 1.361
N5:N6: 1.291
N6:N7: 1.340
C2-C8: 1.540
C8-C9: 1.534
C9-N10: 1.477
N10-Si11: 1.731
Si11-C12: 1.864
Si11-C13: 1.861
Si11-C14: 1.871
N10-C15: 1.457
C15-C16: 1.539
C16-N17: 1.477
C16-N18: 1.446
N18-C19: 1.457
C19-C20: 1.555
C20-C21: 1.535
C21-N22: 1.463
N22-C23: 1.454
N7:C3: 1.337
C16-C8: 1.541
C23-C19: 1.527
C1-H24: 1.089
C1-H25: 1.089
C1-H26: 1.087
C2-H27: 1.094
N7-H28: 1.019
C8-H29: 1.096
C9-H30: 1.092
C9-H31: 1.095
C12-H32: 1.091
C12-H33: 1.091
C12-H34: 1.091
C13-H35: 1.091
C13-H36: 1.091
C13-H37: 1.090
C14-H38: 1.092
C14-H39: 1.092
C14-H40: 1.092
C15-H41: 1.099
C15-H42: 1.092
N17-H43: 1.011
N17-H44: 1.015
N18-H45: 1.012
C19-H46: 1.090
C20-H47: 1.090
C20-H48: 1.088
C21-H49: 1.098
C21-H50: 1.088
N22-H51: 1.010
C23-H52: 1.102
C23-H53: 1.088

angle: value (degrees)
C1-C2-C3: 109.5
C1-C2-C8: 110.5
C3-C2-C8: 114.1
C2-C3-N4: 127.2
C2-C3-N7: 124.8
N4-C3-N7: 108.0
C3-N4-N5: 105.8
N4-N5-N6: 110.9
N5-N6-N7: 106.1
N6-N7-C3: 109.2
C2-C8-C9: 117.6
C2-C8-C16: 118.2
C9-C8-C16: 103.1
C8-C9-N10: 104.6

C[C@H](c1nnn[nH]1)[C@H]1CN([Si](C)(C)C)C[C@@]1(N)N[C@H]1CCNC1:

bond: length (Å)
C1-C2: 1.528
C2-C3: 1.496
C3:N4: 1.318
N4:N5: 1.361
N5:N6: 1.291
N6:N7: 1.341
C2-C8: 1.537
C8-C9: 1.534
C9-N10: 1.473
N10-Si11: 1.728
Si11-C12: 1.865
Si11-C13: 1.862
Si11-C14: 1.870
N10-C15: 1.454
C15-C16: 1.534
C16-N17: 1.445
C16-N18: 1.468
N18-C19: 1.470
C19-C20: 1.537
C20-C21: 1.547
C21-N22: 1.471
N22-C23: 1.458
N7:C3: 1.338
C16-C8: 1.551
C23-C19: 1.532
C1-H24: 1.089
C1-H25: 1.087
C1-H26: 1.089
C2-H27: 1.095
N7-H28: 1.015
C8-H29: 1.095
C9-H30: 1.093
C9-H31: 1.095
C12-H32: 1.091
C12-H33: 1.091
C12-H34: 1.091
C13-H35: 1.091
C13-H36: 1.091
C13-H37: 1.091
C14-H38: 1.092
C14-H39: 1.091
C14-H40: 1.091
C15-H41: 1.101
C15-H42: 1.089
N17-H43: 1.014
N17-H44: 1.012
N18-H45: 1.018
C19-H46: 1.095
C20-H47: 1.089
C20-H48: 1.092
C21-H49: 1.087
C21-H50: 1.090
N22-H51: 1.012
C23-H52: 1.095
C23-H53: 1.086

angle: value (degrees)
C1-C2-C3: 109.3
C1-C2-C8: 110.3
C3-C2-C8: 114.5
C2-C3-N4: 126.9
C2-C3-N7: 125.2
N4-C3-N7: 107.9
C3-N4-N5: 105.9
N4-N5-N6: 111.0
N5-N6-N7: 106.0
N6-N7-C3: 109.2
C2-C8-C9: 116.9
C2-C8-C16: 119.2
C9-C8-C16: 104.1
C8-C9-N10: 104.2

C[C@H](c1nnn[nH]1)[C@H]1CN([Si](C)(C)C)C[C@@]1(N)N[C@@H]1CCNC1:

bond: length (Å)
C1-C2: 1.528
C2-C3: 1.495
C3:N4: 1.318
N4:N5: 1.361
N5:N6: 1.291
N6:N7: 1.341
C2-C8: 1.537
C8-C9: 1.534
C9-N10: 1.475
N10-Si11: 1.729
Si11-C12: 1.865
Si11-C13: 1.861
Si11-C14: 1.870
N10-C15: 1.455
C15-C16: 1.542
C16-N17: 1.448
C16-N18: 1.473
N18-C19: 1.470
C19-C20: 1.541
C20-C21: 1.532
C21-N22: 1.464
N22-C23: 1.459
N7:C3: 1.338
C16-C8: 1.542
C23-C19: 1.553
C1-H24: 1.089
C1-H25: 1.087
C1-H26: 1.089
C2-H27: 1.094
N7-H28: 1.017
C8-H29: 1.095
C9-H30: 1.094
C9-H31: 1.093
C12-H32: 1.091
C12-H33: 1.091
C12-H34: 1.091
C13-H35: 1.091
C13-H36: 1.091
C13-H37: 1.091
C14-H38: 1.092
C14-H39: 1.091
C14-H40: 1.092
C15-H41: 1.091
C15-H42: 1.101
N17-H43: 1.012
N17-H44: 1.012
N18-H45: 1.019
C19-H46: 1.096
C20-H47: 1.092
C20-H48: 1.088
C21-H49: 1.087
C21-H50: 1.092
N22-H51: 1.013
C23-H52: 1.088
C23-H53: 1.094

angle: value (degrees)
C1-C2-C3: 109.4
C1-C2-C8: 110.4
C3-C2-C8: 114.3
C2-C3-N4: 127.2
C2-C3-N7: 124.8
N4-C3-N7: 107.9
C3-N4-N5: 105.9
N4-N5-N6: 110.9
N5-N6-N7: 106.0
N6-N7-C3: 109.2
C2-C8-C9: 117.6
C2-C8-C16: 118.5
C9-C8-C16: 104.1
C8-C9-N10: 104.4

C[C@H](c1nnn[nH]1)[C@@H]1CN([Si](C)(C)C)C[C@]1(N)N[C@@H]1CCNC1:

bond: length (Å)
C1-C2: 1.528
C2-C3: 1.497
C3:N4: 1.318
N4:N5: 1.361
N5:N6: 1.291
N6:N7: 1.341
C2-C8: 1.537
C8-C9: 1.538
C9-N10: 1.451
N10-Si11: 1.736
Si11-C12: 1.869
Si11-C13: 1.863
Si11-C14: 1.865
N10-C15: 1.446
C15-C16: 1.555
C16-N17: 1.449
C16-N18: 1.482
N18-C19: 1.468
C19-C20: 1.538
C20-C21: 1.540
C21-N22: 1.466
N22-C23: 1.453
N7:C3: 1.339
C16-C8: 1.566
C23-C19: 1.528
C1-H24: 1.087
C1-H25: 1.089
C1-H26: 1.088
C2-H27: 1.094
N7-H28: 1.018
C8-H29: 1.093
C9-H30: 1.089
C9-H31: 1.100
C12-H32: 1.092
C12-H33: 1.092
C12-H34: 1.091
C13-H35: 1.091
C13-H36: 1.091
C13-H37: 1.091
C14-H38: 1.090
C14-H39: 1.091
C14-H40: 1.091
C15-H41: 1.089
C15-H42: 1.099
N17-H43: 1.013
N17-H44: 1.011
N18-H45: 1.015
C19-H46: 1.094
C20-H47: 1.088
C20-H48: 1.091
C21-H49: 1.095
C21-H50: 1.088
N22-H51: 1.010
C23-H52: 1.102
C23-H53: 1.089

angle: value (degrees)
C1-C2-C3: 109.2
C1-C2-C8: 110.6
C3-C2-C8: 111.5
C2-C3-N4: 127.4
C2-C3-N7: 124.7
N4-C3-N7: 107.9
C3-N4-N5: 105.8
N4-N5-N6: 111.0
N5-N6-N7: 106.0
N6-N7-C3: 109.2
C2-C8-C9: 113.5
C2-C8-C16: 119.3
C9-C8-C16: 103.3
C8-C9-N10: 104.9

CO[C@H]1C=CCC[C@H]1c1ccccc1:

bond: length (Å)
C1-O2: 1.415
O2-C3: 1.426
C3-C4: 1.501
C4=C5: 1.334
C5-C6: 1.500
C6-C7: 1.523
C7-C8: 1.526
C8-C9: 1.506
C9:C10: 1.396
C10:C11: 1.390
C11:C12: 1.391
C12:C13: 1.391
C13:C14: 1.391
C8-C3: 1.538
C14:C9: 1.395
C1-H15: 1.094
C1-H16: 1.087
C1-H17: 1.092
C3-H18: 1.096
C4-H19: 1.083
C5-H20: 1.083
C6-H21: 1.091
C6-H22: 1.095
C7-H23: 1.092
C7-H24: 1.090
C8-H25: 1.096
C10-H26: 1.083
C11-H27: 1.081
C12-H28: 1.081
C13-H29: 1.081
C14-H30: 1.081

angle: value (degrees)
C1-O2-C3: 113.6
O2-C3-C4: 108.2
O2-C3-C8: 111.1
C4-C3-C8: 111.2
C3-C4-C5: 123.3
C4-C5-C6: 123.3
C5-C6-C7: 111.4
C6-C7-C8: 109.7
C7-C8-C9: 114.6
C7-C8-C3: 108.9
C9-C8-C3: 111.2
C8-C9-C10: 119.6
C8-C9-C14: 121.9
C10-C9-C14: 118.4